# Bond lengths and angles of C1C[C@H]2CC[C@@]23CCOC[C@H]3C1 (computed, gas phase, atoms numbered as in the SMILES, hydrogens last)

bond,length (Å)
C1-C2,1.542
C2-C3,1.508
C3-C4,1.542
C4-C5,1.561
C5-C6,1.555
C6-C7,1.534
C7-C8,1.521
C8-O9,1.416
O9-C10,1.417
C10-C11,1.521
C11-C12,1.544
C12-C1,1.542
C6-C3,1.532
C11-C6,1.522

angle,value (degrees)
C2-C1-C12,115.2
C1-C2-C3,104.3
C2-C3-C4,134.2
C2-C3-C6,114.0
C4-C3-C6,88.8
C3-C4-C5,85.9
C4-C5-C6,87.3
C5-C6-C7,108.6
C5-C6-C3,86.4
C5-C6-C11,126.4
C7-C6-C3,115.4
C7-C6-C11,108.8
C3-C6-C11,109.9
C6-C7-C8,109.2